## Reaction thermochemistry (calculated, isolated molecules, 298.15 K, machine-learned potential, ±1.8 kJ/mol)

reaction	type	ΔH (kJ/mol)
C=CC(C)Cl + ClCl -> C=CC(Cl)CCl + Cl	chlorination of a saturated carbon	-113
C=CC(C)Cl + O -> CC(Cl)CCO	addition of water to the C=C bond	-43
C=CC(C)Cl + Cl -> CC(Cl)CCCl	addition of hydrogen chloride to the C=C bond	-68
C=CC(C)Cl + O -> CC(O)C(C)Cl	addition of water to the C=C bond	-58
C=CC(C)Cl + C=CC=C -> CC(Cl)C1CC=CCC1	Diels-Alder reaction with 1,3-butadiene	-168
C=CC(C)Cl + BrBr -> CC(Cl)C(Br)CBr	addition of bromine to the C=C bond	-121
C=CC(C)Cl + [H][H] -> CCC(C)Cl	hydrogenation of the C=C bond	-132
C=CC(C)Cl + C -> C=CC + CCCl	exchange of groups with methane	18